Relaxed molecules: calculated positions (bohr); atoms in the order of the SMILES, hydrogens last

CC(=O)C[C@@H]1CC[C@H]1C1CCC1

30
CC(=O)C[C@@H]1CC[C@H]1C1CCC1
C 6.103 -2.913 1.571
C 3.299 -2.654 1.991
O 2.449 -1.676 3.878
C 1.607 -3.713 -0.063
C -1.051 -2.676 -0.037
C -2.994 -3.774 -1.913
C -4.117 -1.096 -2.172
C -1.577 -0.034 -1.192
C -1.613 2.286 0.446
C 0.892 3.602 1.188
C -0.467 6.166 0.882
C -2.453 4.811 -0.769
H 7.124 -2.431 3.282
H 6.573 -4.826 0.967
H 6.672 -1.639 0.051
H 2.498 -3.409 -1.903
H 1.583 -5.767 0.217
H -1.804 -2.731 1.881
H -4.217 -5.291 -1.258
H -2.072 -4.360 -3.663
H -4.775 -0.489 -4.022
H -5.610 -0.779 -0.786
H -0.302 0.265 -2.798
H -2.729 1.921 2.145
H 1.720 3.132 3.007
H 2.306 3.334 -0.290
H -1.282 6.787 2.665
H 0.581 7.724 0.046
H -4.424 5.369 -0.591
H -1.919 4.860 -2.760

Bonds of each atom but hydrogen, with their lengths:
C1: C2 2.847, H13 2.050, H14 2.060, H15 2.063
C2: C1 2.847, O3 2.289, C4 2.864
O3: C2 2.289
C4: C2 2.864, C5 2.853, H16 2.067, H17 2.073
C5: C4 2.853, C6 2.916, C8 2.931, H18 2.061
C6: C5 2.916, C7 2.915, H19 2.056, H20 2.063
C7: C6 2.915, C8 2.922, H21 2.055, H22 2.062
C8: C5 2.931, C7 2.922, C9 2.840, H23 2.072
C9: C8 2.840, C10 2.925, C12 2.925, H24 2.065
C10: C9 2.925, C11 2.918, H25 2.053, H26 2.063
C11: C10 2.918, C12 2.917, H27 2.056, H28 2.055
C12: C9 2.925, C11 2.917, H29 2.056, H30 2.062

Angles: C1–C2–O3 122°, C1–C2–C4 116°, O3–C2–C4 122°, C2–C4–C5 114°, C4–C5–C6 119°, C4–C5–C8 119°, C6–C5–C8 88°, C5–C6–C7 88°, C6–C7–C8 88°, C5–C8–C7 88°, C5–C8–C9 121°, C7–C8–C9 119°, C8–C9–C10 120°, C8–C9–C12 118°, C10–C9–C12 88°, C9–C10–C11 88°, C10–C11–C12 88°, C9–C12–C11 88°

CCCC=C=CC(=O)O

19
CCCC=C=CC(=O)O
C 3.096 1.463 -3.680
C 4.370 0.536 -1.275
C 2.560 -0.894 0.463
C 0.544 0.800 1.535
C -1.865 0.562 1.074
C -4.284 0.286 0.598
C -5.978 -1.293 2.148
O -8.193 -1.589 1.697
O -4.816 -2.395 4.128
H 4.423 2.467 -4.890
H 1.538 2.736 -3.250
H 2.331 -0.122 -4.752
H 5.945 -0.707 -1.752
H 5.175 2.136 -0.246
H 3.615 -1.716 2.033
H 1.673 -2.444 -0.564
H 1.145 2.338 2.754
H -5.174 1.208 -0.994
H -6.105 -3.372 4.967

Bonds of each atom but hydrogen, with their lengths:
C1: C2 2.875, H10 2.057, H11 2.057, H12 2.061
C2: C1 2.875, C3 2.888, H13 2.062, H14 2.066
C3: C2 2.888, C4 2.843, H15 2.062, H16 2.060
C4: C3 2.843, C5 2.464, H17 2.052
C5: C4 2.464, C6 2.481
C6: C5 2.481, C7 2.787, H18 2.044
C7: C6 2.787, O8 2.280, O9 2.547
O8: C7 2.280
O9: C7 2.547, H19 1.822

Angles: C1–C2–C3 113°, C2–C3–C4 112°, C3–C4–C5 124°, C4–C5–C6 179°, C5–C6–C7 123°, C6–C7–O8 124°, C6–C7–O9 114°, O8–C7–O9 123°